Isomers, computed (isolated molecules, 298.15 K)

**C9H18N2O (±0.5 kcal/mol)**

isomer: relative enthalpy (kcal/mol)
COCN1CC[C@H]2C[C@H](N)[C@H]2C1: 55.9
CN(/C=C/C(C)(C)C)CC(N)=O: 23.4
OCC[C@H]1NC[C@H]2CCC[C@H]2N1: 26.2
CC(C)(C)[C@H]1CCN(C(N)=O)C1: 0.0
CC(=O)NC/N=C/CC(C)(C)C: 16.6
CC(=O)N[C@H]1CCCC[C@@H]1CN: 2.7
CC(C)(C)N1CC[C@H](N)CC1=O: 11.7
CC(=O)N[C@@H]1CC[C@H](CN)CC1: 5.7
CC(C)(C)C[C@](N)(C#N)CCO: 27.8
CN(C)[C@H]1CCC[C@H](C(N)=O)C1: 13.9
CC(C)[C@H]1CCN(CN)C(=O)C1: 8.7
CN(C)CC(=O)/N=C/C(C)(C)C: 38.3

**C14H25ClN2OS (±0.8 kcal/mol)**

CC[C@H]1C[C@@](Cl)(SCC2(NC(C)=O)CCC2)CCN1: 24.2
CN[C@]1(Cl)CSC[C@@H]1CO[C@H]1CC[C@H]2NCC[C@H]2C1: 32.1
O=C(N[C@H]1CCCCCSC1)N[C@@H]1CCCC[C@@H]1Cl: 0.0

**C8H9BO2 (±0.2 kcal/mol)**

OB(O)/C=C/c1ccccc1: 0.0
OB(O)/C=C\c1ccccc1: 2.1

**C7H10N2S (±0.5 kcal/mol)**

CC#CC[C@](N)(C#N)SC: 50.0
Nc1cccc(NCS)c1: 3.8
CC(C)/C=C/c1ncns1: 12.2
c1cc2c(s1)NCNCC2: 16.4
CC(C)c1nccc(S)n1: 0.0
NC[C@H]1N[C@H]1c1cccs1: 35.1
CSc1cccc(NN)c1: 26.8
NCSCc1ccncc1: 10.8
CSc1cc(C2CC2)[nH]n1: 36.6
CCc1cnc(SC)nc1: 5.4
CN(C)c1ccncc1S: 17.6
CSc1n[nH]c2c1CCC2: 22.3

**C9H11N11S (±0.3 kcal/mol)**

N#CNCn1nnnc1/N=N\c1nc2c(s1)C[C@H](NN)C2: 5.1
N#CNCn1nnnc1/N=N/c1nc2c(s1)C[C@H](NN)C2: 0.0

**C16H28N2O2S (±0.3 kcal/mol)**

C1C[C@H](CN[C@H]2OC[C@@H]3CSCC[C@@H]32)[C@@H]2COCN[C@@H]2C1: 0.0
C1C[C@H](CN[C@@H]2OC[C@H]3CSCC[C@@H]32)[C@@H]2COCN[C@H]2C1: 5.6
C1C[C@H](CN[C@@H]2OC[C@H]3CSCC[C@H]32)[C@H]2COCN[C@@H]2C1: 5.2
C1C[C@H](CN[C@H]2OC[C@H]3CSCC[C@H]32)[C@H]2COCN[C@H]2C1: 9.6